Bond strengths (calculated, isolated molecules, 298.15 K, ±0.6 kcal/mol)

CSc1cc(Cl)c(N(C)C)o1:

bond: radicals formed | bond dissociation enthalpy (kcal/mol)
C-S: methyl radical ([CH3]) + CN(C)c1oc([S])cc1Cl | 54.3
C-S: C[S] + CN(C)c1o[c]cc1Cl | 94.1
C-Cl: CSc1c[c]c(N(C)C)o1 + chlorine atom ([Cl]) | 98.8
C-N: CSc1cc(Cl)[c]o1 + C[N]C | 104.3
C-N: C[N]c1oc(SC)cc1Cl + methyl radical ([CH3]) | 57.7
C-H: [CH2]Sc1cc(Cl)c(N(C)C)o1 + hydrogen atom ([H]) | 95.7
C-H: CSc1[c]c(Cl)c(N(C)C)o1 + hydrogen atom ([H]) | 120.7
C-H: [CH2]N(C)c1oc(SC)cc1Cl + hydrogen atom ([H]) | 92.0

CSc1cc(N(C)C)c(Cc2ccccc2)o1:

C-S: methyl radical ([CH3]) + CN(C)c1cc([S])oc1Cc1ccccc1 | 56.9
C-S: C[S] + CN(C)c1c[c]oc1Cc1ccccc1 | 93.2
C-N: CSc1c[c]c(Cc2ccccc2)o1 + C[N]C | 99.1
C-N: C[N]c1cc(SC)oc1Cc1ccccc1 + methyl radical ([CH3]) | 64.9
C-C: CSc1cc(N(C)C)[c]o1 + benzyl radical ([CH2]c1ccccc1) | 93.1
C-C: [CH2]c1oc(SC)cc1N(C)C + phenyl radical ([c]1ccccc1) | 84.6
C-H: [CH2]Sc1cc(N(C)C)c(Cc2ccccc2)o1 + hydrogen atom ([H]) | 95.5
C-H: CSc1[c]c(N(C)C)c(Cc2ccccc2)o1 + hydrogen atom ([H]) | 119.5
C-H: [CH2]N(C)c1cc(SC)oc1Cc1ccccc1 + hydrogen atom ([H]) | 92.3
C-H: CSc1cc(N(C)C)c([CH]c2ccccc2)o1 + hydrogen atom ([H]) | 76.0
C-H: CSc1cc(N(C)C)c(Cc2[c]cccc2)o1 + hydrogen atom ([H]) | 112.6
C-H: CSc1cc(N(C)C)c(Cc2c[c]ccc2)o1 + hydrogen atom ([H]) | 112.4
C-H: CSc1cc(N(C)C)c(Cc2cc[c]cc2)o1 + hydrogen atom ([H]) | 112.8